Conformers (computed, gas phase, atoms numbered as in the SMILES, hydrogens last, ±0.004 eV):

**CN(C)CC(O)(O)CO**

conformer	shape	relative energy (eV)
1	C1-N2-C4-C5 -151°; N2-C4-C5-O6 43°; C4-C5-O6-H18 -34°; C4-C5-O7-H19 -169°; C4-C5-C8-O9 178°; hydrogen bond O6-H···N2 2.06 Å; hydrogen bond O7-H···O9 2.27 Å	0.000
2	C1-N2-C4-C5 -89°; N2-C4-C5-O6 81°; C4-C5-O6-H18 -158°; C4-C5-O7-H19 29°; C4-C5-C8-O9 -63°; hydrogen bond O7-H···N2 2.01 Å	0.041
3	C1-N2-C4-C5 91°; N2-C4-C5-O6 172°; C4-C5-O6-H18 76°; C4-C5-O7-H19 112°; C4-C5-C8-O9 -76°; hydrogen bond O7-H···O9 2.14 Å; hydrogen bond O9-H···N2 2.00 Å	0.120
4	C1-N2-C4-C5 162°; N2-C4-C5-O6 75°; C4-C5-O6-H18 74°; C4-C5-O7-H19 161°; C4-C5-C8-O9 -169°; hydrogen bond O7-H···O9 2.16 Å	0.122

**COC(=O)C(O)(O)CCCO**

conformer	shape	relative energy (eV)
1	C1-O2-C3-O4 -2°; O2-C3-C5-O6 -80°; C3-C5-O6-H15 175°; C3-C5-O7-H16 35°; C3-C5-C8-C9 171°; hydrogen bond O6-H···O11 1.78 Å; hydrogen bond O7-H···O4 2.17 Å	0.000
2	C1-O2-C3-O4 2°; O2-C3-C5-O6 72°; C3-C5-O6-H15 165°; C3-C5-O7-H16 58°; C3-C5-C8-C9 174°; hydrogen bond O6-H···O11 1.77 Å	0.027
3	C1-O2-C3-O4 -1°; O2-C3-C5-O6 -68°; C3-C5-O6-H15 -84°; C3-C5-O7-H16 10°; C3-C5-C8-C9 48°; hydrogen bond O7-H···O4 1.99 Å; hydrogen bond O11-H···O7 2.11 Å	0.031
4	C1-O2-C3-O4 2°; O2-C3-C5-O6 75°; C3-C5-O6-H15 169°; C3-C5-O7-H16 -28°; C3-C5-C8-C9 -59°; hydrogen bond O7-H···O4 2.12 Å	0.084
5	C1-O2-C3-O4 1°; O2-C3-C5-O6 -168°; C3-C5-O6-H15 -25°; C3-C5-O7-H16 161°; C3-C5-C8-C9 -58°; hydrogen bond O6-H···O4 2.10 Å	0.092

**COC(=O)C(O)(O)CF**

conformer	shape	relative energy (eV)
1	C1-O2-C3-O4 0°; O2-C3-C5-O6 67°; C3-C5-O6-H13 98°; C3-C5-O7-H14 -7°; C3-C5-C8-F9 -51°; hydrogen bond O7-H···O4 2.01 Å	0.000
2	C1-O2-C3-O4 2°; O2-C3-C5-O6 -157°; C3-C5-O6-H13 -37°; C3-C5-O7-H14 -177°; C3-C5-C8-F9 172°	0.038
3	C1-O2-C3-O4 -2°; O2-C3-C5-O6 -73°; C3-C5-O6-H13 -166°; C3-C5-O7-H14 -59°; C3-C5-C8-F9 167°	0.051
4	C1-O2-C3-O4 -1°; O2-C3-C5-O6 173°; C3-C5-O6-H13 18°; C3-C5-O7-H14 82°; C3-C5-C8-F9 -77°; hydrogen bond O6-H···O4 2.05 Å	0.062